**Bonds broken and formed (calculated, isolated molecules, 298.15 K, bond dissociation enthalpies in kJ/mol, ±2 kJ/mol)**

CN1CCC(C(=O)O)C1 + chloromethane (CCl) → COC(=O)C1CCN(C)C1 + hydrogen chloride (Cl): ΔH 13.7 kJ/mol
  broken: O-H in CN1CCC(C(=O)O)C1 458.6, C-Cl in chloromethane (CCl) 349.7
  formed: O-C in COC(=O)C1CCN(C)C1 363.5, H-Cl in hydrogen chloride (Cl) 431.1